**Calculated conformers (gas phase, atoms numbered as in the SMILES, hydrogens last, ±0.1 kcal/mol)**

C#CC#Cc1nc(C(C)=O)oc1OC(F)(F)F:

conformer: shape | relative energy (kcal/mol)
1: N6-C7-C8-C9 0°; O11-C12-O13-C14 180°; C12-O13-C14-F15 -180° | 0.00
2: N6-C7-C8-C9 0°; O11-C12-O13-C14 1°; C12-O13-C14-F15 180° | 0.26
3: N6-C7-C8-C9 -178°; O11-C12-O13-C14 92°; C12-O13-C14-F15 62° | 1.53
4: N6-C7-C8-C9 -180°; O11-C12-O13-C14 179°; C12-O13-C14-F15 61° | 2.90

C#C/C(=C(\CC[C@H](Br)N1CCC1)c1nnco1)c1nnc(SC)s1:

1: C3-C4-C5-C6 -80°; C4-C5-C6-C7 -59°; C5-C6-C7-Br8 -164°; C6-C7-N9-C10 -178°; C3-C4-C13-N14 174° | 0.00
2: C3-C4-C5-C6 109°; C4-C5-C6-C7 -53°; C5-C6-C7-Br8 -160°; C6-C7-N9-C10 -174°; C3-C4-C13-N14 -10° | 3.09
3: C3-C4-C5-C6 -100°; C4-C5-C6-C7 -173°; C5-C6-C7-Br8 -174°; C6-C7-N9-C10 175°; C3-C4-C13-N14 -162° | 3.76
4: C3-C4-C5-C6 -109°; C4-C5-C6-C7 63°; C5-C6-C7-Br8 -84°; C6-C7-N9-C10 56°; C3-C4-C13-N14 -169° | 4.67
5: C3-C4-C5-C6 -107°; C4-C5-C6-C7 -170°; C5-C6-C7-Br8 67°; C6-C7-N9-C10 -175°; C3-C4-C13-N14 52° | 5.24

C#CC(=C)[C@H]1CS[C@@H](F)[C@H]1O:

1: C2-C3-C5-C6 -20°; C8-C10-O11-H20 59° | 0.00
2: C2-C3-C5-C6 177°; C8-C10-O11-H20 -41° | 0.34
3: C2-C3-C5-C6 165°; C8-C10-O11-H20 63° | 0.44
4: C2-C3-C5-C6 62°; C8-C10-O11-H20 -35° | 0.65
5: C2-C3-C5-C6 -42°; C8-C10-O11-H20 -38° | 1.51

C#CC(=C)[C@H]1CS[C@@H](F)[C@@H]1O:

1: C2-C3-C5-C6 -56°; C8-C10-O11-H20 172° | 0.00
2: C2-C3-C5-C6 170°; C8-C10-O11-H20 66° | 1.15
3: C2-C3-C5-C6 61°; C8-C10-O11-H20 62° | 1.35
4: C2-C3-C5-C6 -61°; C8-C10-O11-H20 -73° | 1.71
5: C2-C3-C5-C6 70°; C8-C10-O11-H20 -176° | 1.75

C#CC(=C)N1C[C@H](CC)[C@]2(/C=N/OCN)COCN[C@H]2[C@H]1Br:

1: C2-C3-N5-C6 43°; C6-C7-C8-C9 59°; C7-C10-C11-N12 -13°; C11-N12-O13-C14 -167°; N12-O13-C14-N15 71°; C7 on C10 equatorial; C11 on C10 axial; C21 on C20 equatorial | 0.00
2: C2-C3-N5-C6 39°; C6-C7-C8-C9 62°; C7-C10-C11-N12 163°; C11-N12-O13-C14 175°; N12-O13-C14-N15 -72°; C7 on C10 equatorial; C11 on C10 axial; C21 on C20 equatorial; hydrogen bond N19-H···N12 2.25 Å | 2.73
3: C2-C3-N5-C6 174°; C6-C7-C8-C9 53°; C7-C10-C11-N12 173°; C11-N12-O13-C14 -174°; N12-O13-C14-N15 68°; C7 on C10 equatorial; C11 on C10 axial; C21 on C20 equatorial; hydrogen bond N19-H···N12 2.28 Å | 3.10
4: C2-C3-N5-C6 -17°; C6-C7-C8-C9 142°; C7-C10-C11-N12 -16°; C11-N12-O13-C14 -177°; N12-O13-C14-N15 -70°; C7 on C10 equatorial; C11 on C10 axial; C21 on C20 equatorial | 4.73
5: C2-C3-N5-C6 175°; C6-C7-C8-C9 53°; C7-C10-C11-N12 -19°; C11-N12-O13-C14 -169°; N12-O13-C14-N15 70°; C7 on C10 equatorial; C11 on C10 axial; C21 on C20 equatorial | 4.96

C#CC(=C)N1C[C@H](CC)[C@]2(/C=N/OCN)COCN[C@@H]2[C@@H]1Br:

1: C2-C3-N5-C6 -174°; C6-C7-C8-C9 171°; C7-C10-C11-N12 69°; C11-N12-O13-C14 179°; N12-O13-C14-N15 -69°; C7 on C10 equatorial; C11 on C10 axial; C21 on C20 axial | 0.00
2: C2-C3-N5-C6 3°; C6-C7-C8-C9 57°; C7-C10-C11-N12 108°; C11-N12-O13-C14 -178°; N12-O13-C14-N15 -180°; C7 on C10 equatorial; C11 on C10 axial; C21 on C20 axial | 4.40
3: C2-C3-N5-C6 -42°; C6-C7-C8-C9 71°; C7-C10-C11-N12 -91°; C11-N12-O13-C14 173°; N12-O13-C14-N15 177°; C7 on C10 equatorial; C11 on C10 axial; C21 on C20 axial | 5.78